Calculated conformers (isolated molecules, atoms numbered as in the SMILES, hydrogens last, ±0.4 kJ/mol)

**C=CS[C@H](C=C)C(C)(C)C**

conformer,shape,ΔE (kJ/mol)
1,C1-C2-S3-C4 -150°; C2-S3-C4-C5 -67°; S3-C4-C5-C6 114°; S3-C4-C7-C8 -64°,0.00
2,C1-C2-S3-C4 158°; C2-S3-C4-C5 -68°; S3-C4-C5-C6 -14°; S3-C4-C7-C8 178°,7.15
3,C1-C2-S3-C4 -155°; C2-S3-C4-C5 -144°; S3-C4-C5-C6 123°; S3-C4-C7-C8 -57°,7.16
4,C1-C2-S3-C4 -151°; C2-S3-C4-C5 -69°; S3-C4-C5-C6 -18°; S3-C4-C7-C8 -64°,7.30
5,C1-C2-S3-C4 144°; C2-S3-C4-C5 39°; S3-C4-C5-C6 99°; S3-C4-C7-C8 61°,9.76

**CC(=O)NC(=O)NCF**

conformer,shape,ΔE (kJ/mol)
1,C1-C2-N4-C5 176°; C2-N4-C5-O6 -178°; N4-C5-N7-C8 -174°; C5-N7-C8-F9 89°; hydrogen bond N7-H···O3 1.89 Å,0.00
2,C1-C2-N4-C5 180°; C2-N4-C5-O6 -179°; N4-C5-N7-C8 -174°; C5-N7-C8-F9 89°; hydrogen bond N7-H···O3 1.89 Å,0.24

**CC(C)CC(=O)/C=C/Cc1ccccc1**

conformer,shape,ΔE (kJ/mol)
1,C1-C2-C4-C5 -70°; C2-C4-C5-O6 -9°; C4-C5-C7-C8 180°; C7-C8-C9-C10 -1°; C8-C9-C10-C11 -91°,0.00
2,C1-C2-C4-C5 -168°; C2-C4-C5-O6 11°; C4-C5-C7-C8 0°; C7-C8-C9-C10 119°; C8-C9-C10-C11 -79°,1.22
3,C1-C2-C4-C5 168°; C2-C4-C5-O6 -9°; C4-C5-C7-C8 1°; C7-C8-C9-C10 2°; C8-C9-C10-C11 -90°,1.51
4,C1-C2-C4-C5 179°; C2-C4-C5-O6 102°; C4-C5-C7-C8 -6°; C7-C8-C9-C10 -118°; C8-C9-C10-C11 -111°,1.60

**CC(C)CC(=O)/C=C\Cc1ccccc1**

conformer,shape,ΔE (kJ/mol)
1,C1-C2-C4-C5 -70°; C2-C4-C5-O6 -12°; C4-C5-C7-C8 -163°; C7-C8-C9-C10 -107°; C8-C9-C10-C11 -98°,0.00
2,C1-C2-C4-C5 -71°; C2-C4-C5-O6 -8°; C4-C5-C7-C8 164°; C7-C8-C9-C10 105°; C8-C9-C10-C11 -86°,0.34
3,C1-C2-C4-C5 176°; C2-C4-C5-O6 105°; C4-C5-C7-C8 -175°; C7-C8-C9-C10 -102°; C8-C9-C10-C11 -92°,2.05
4,C1-C2-C4-C5 -167°; C2-C4-C5-O6 9°; C4-C5-C7-C8 -163°; C7-C8-C9-C10 128°; C8-C9-C10-C11 96°,3.00
5,C1-C2-C4-C5 -178°; C2-C4-C5-O6 -114°; C4-C5-C7-C8 -158°; C7-C8-C9-C10 134°; C8-C9-C10-C11 -82°,3.25